**Reaction thermochemistry (computed, isolated molecules, 298.15 K, ±0.02 eV)**

| reaction | type | reaction enthalpy (eV) | Gibbs energy of reaction (eV) | log10 K |
| --- | --- | --- | --- | --- |
| O=C1CC(Cl)CN1O + O = O=C1CC(O)CN1O + Cl | exchange of chlorine for hydroxyl | 0.142 | 0.171 | -2.9 |
| O=C1CC(Cl)CN1O + ClCl = O=C1CC(Cl)C(Cl)N1O + Cl | chlorination of a saturated carbon | -1.338 | -1.314 | 22.2 |
| O=C1CC(Cl)CN1O = O=C1CC=CN1O + Cl | loss of hydrogen chloride | 0.608 | 0.129 | -2.2 |
| O=C1CC(Cl)CN1O = O=C1C=CCN1O + Cl | loss of hydrogen chloride | 0.538 | 0.083 | -1.4 |
| O=C1CC(Cl)CN1S = O=C1CC=CN1S + Cl | loss of hydrogen chloride | 0.626 | 0.130 | -2.2 |
| O=C1CC(Cl)CN1S + ClCl = O=C1CC(Cl)C(Cl)N1S + Cl | chlorination of a saturated carbon | -1.320 | -1.278 | 21.6 |
| O=C1CC(Cl)CN1S = O=C1C=CCN1S + Cl | loss of hydrogen chloride | 0.476 | 0.016 | -0.3 |
| O=C1CC(Cl)CN1S + O = O=C1CC(O)CN1S + Cl | exchange of chlorine for hydroxyl | 0.167 | 0.191 | -3.2 |
| O=C1CC(F)CN1Br + ClCl = O=C1CC(F)C(Cl)N1Br + Cl | chlorination of a saturated carbon | -1.339 | -1.305 | 22.1 |
| O=C1CC(F)CN1Br + ClCl = O=C1CC(F)(Cl)CN1Br + Cl | chlorination of a saturated carbon | -1.286 | -1.254 | 21.2 |
| O=C1CC(F)CN1Cl + ClCl = O=C1CC(F)(Cl)CN1Cl + Cl | chlorination of a saturated carbon | -1.277 | -1.246 | 21.1 |
| O=C1CC(F)CN1Cl + ClCl = O=C1C(Cl)C(F)CN1Cl + Cl | chlorination of a saturated carbon | -1.074 | -1.051 | 17.8 |
| O=C1CC(O)CN1F + ClCl = O=C1C(Cl)C(O)CN1F + Cl | chlorination of a saturated carbon | -1.103 | -1.075 | 18.2 |
| O=C1CC(O)CN1F = O=C1CC(=O)N(F)C1 + [H][H] | loss of hydrogen from the alcohol | 0.727 | 0.330 | -5.6 |
| O=C1CC(O)CN1F = O=C1C=CCN1F + O | loss of water | 0.371 | -0.114 | 1.9 |
| O=C1CC(O)CN1F = O=C1CC=CN1F + O | loss of water | 0.457 | -0.036 | 0.6 |
| O=C1CC(O)CN1S + ClCl = O=C1CC(O)(Cl)CN1S + Cl | chlorination of a saturated carbon | -1.337 | -1.326 | 22.4 |
| O=C1CC(O)CN1S + ClCl = O=C1C(Cl)C(O)CN1S + Cl | chlorination of a saturated carbon | -1.116 | -1.097 | 18.5 |
| O=C1CC(O)CN1S = O=C1CC(=O)N(S)C1 + [H][H] | loss of hydrogen from the alcohol | 0.735 | 0.324 | -5.5 |
| O=C1CC(O)CN1S = O=C1CC=CN1S + O | loss of water | 0.458 | -0.061 | 1.0 |